Bond lengths and angles of COC(=O)[C@@]1(CCCc2nccnn2)CCCC[C@H](C)N1, calculated (isolated molecules, atoms numbered as in the SMILES, hydrogens last)

bond	length (Å)
C1-O2	1.433
O2-C3	1.343
C3=O4	1.206
C3-C5	1.533
C5-C6	1.539
C6-C7	1.522
C7-C8	1.530
C8-C9	1.494
C9:N10	1.345
N10:C11	1.321
C11:C12	1.393
C12:N13	1.326
N13:N14	1.331
C5-C15	1.540
C15-C16	1.530
C16-C17	1.527
C17-C18	1.524
C18-C19	1.526
C19-C20	1.519
C19-N21	1.471
N21-C5	1.452
N14:C9	1.336

angle	value (degrees)
C1-O2-C3	114.5
O2-C3-O4	123.0
O2-C3-C5	112.1
O4-C3-C5	124.9
C3-C5-C6	107.8
C3-C5-C15	109.0
C3-C5-N21	110.4
C6-C5-C15	109.2
C6-C5-N21	108.5
C15-C5-N21	111.8
C5-C6-C7	114.6
C6-C7-C8	111.3
C7-C8-C9	110.6
C8-C9-N10	117.5